Electron affinities of radicals, computed (isolated molecules, 298.15 K, ±0.4 kcal/mol):

radical,anion,electron affinity (kcal/mol)
[O]C(=O)C=CC=O,O=CC=CC(=O)[O-],92.1